# Heats of reaction (computed, isolated molecules, 298.15 K, ±0.03 eV)

| reaction | heat of reaction (eV) |
| --- | --- |
| CC(=O)C1CCC(C(F)F)CC1 + C = CC1CCC(C(F)F)CC1 + CC=O | 0.357 |
| CC(=O)C1CCC(C(F)F)CC1 + C#N = CC(O)(C#N)C1CCC(C(F)F)CC1 | -0.479 |
| CC(=O)C1CCC(C(F)F)CC1 + C = CC + O=CC1CCC(C(F)F)CC1 | 0.405 |
| CC(=O)C1CCC(C(F)F)CC1 + [H][H] = CC(O)C1CCC(C(F)F)CC1 | -0.596 |
| CC(=O)C1CCC(CN)CC1 + C = CC1CCC(CN)CC1 + CC=O | 0.371 |
| CC(=O)C1CCC(CN)CC1 + CO = COC(C)(O)C1CCC(CN)CC1 | -0.353 |
| CC(=O)C1CCC(CN)CC1 + NO = CC(=NO)C1CCC(CN)CC1 + O | -0.320 |
| CC(=O)C1CCC(CN)CC1 + ClCl = CC(=O)C1CCC(Cl)(CN)CC1 + Cl | -1.471 |
| CC(=O)C1CCC(F)CC1 + NO = CC(=NO)C1CCC(F)CC1 + O | -0.476 |
| CC(=O)C1CCC(F)CC1 + O = CC(O)(O)C1CCC(F)CC1 | -0.232 |
| CC(=O)C1CCC(F)CC1 + [H][H] = CC(O)C1CCC(F)CC1 | -0.595 |
| CC(=O)C1CCC(F)CC1 + CN = CN=C(C)C1CCC(F)CC1 + O | -0.008 |